## Computed vibrations (gas phase, harmonic)

### N#CCO/C=C/C(N)=O, C5H6N2O2

Harmonic vibrations (cm^-1): 52, 67, 154, 168, 184, 269, 305, 336, 360, 440, 515, 550, 614, 662, 740, 829, 914, 963, 994, 1001, 1051, 1098, 1211, 1282, 1309, 1341, 1393, 1420, 1492, 1631, 1685, 1765, 2298, 3056, 3144, 3206, 3228, 3602, 3737
Zero-point energy: 3.042 eV
Entropy at 298.15 K (vibrations below 60 cm^-1 counted as 60): 398.6 J/(mol K)
Rotational constants (GHz): 3.033, 0.899, 0.738

### N#CCO/C=C\C(N)=O, C5H6N2O2

Harmonic vibrations (cm^-1): 14, 46, 85, 164, 204, 229, 331, 336, 355, 363, 541, 583, 606, 721, 752, 822, 856, 920, 948, 989, 1063, 1128, 1153, 1260, 1320, 1370, 1402, 1456, 1497, 1626, 1697, 1754, 2299, 3063, 3146, 3175, 3230, 3608, 3751
Zero-point energy: 3.029 eV
Entropy at 298.15 K (vibrations below 60 cm^-1 counted as 60): 404.6 J/(mol K)
Rotational constants (GHz): 4.755, 0.718, 0.675

### C[Si](C)(C)CC(=S)OC[N+](=O)[O-], C6H13NO3SSi

Harmonic vibrations (cm^-1): 39, 45, 58, 74, 101, 112, 150, 162, 164, 172, 180, 218, 220, 252, 319, 330, 360, 440, 551, 561, 618, 638, 684, 686, 690, 709, 718, 725, 764, 792, 822, 873, 873, 879, 916, 1030, 1097, 1138, 1171, 1227, 1290, 1291, 1293, 1299, 1323, 1384, 1416, 1454, 1454, 1459, 1462, 1466, 1469, 1472, 1478, 1638, 3028, 3030, 3030, 3053, 3108, 3111, 3112, 3112, 3114, 3121, 3131, 3133, 3193
Zero-point energy: 5.237 eV
Entropy at 298.15 K (vibrations below 60 cm^-1 counted as 60): 526.5 J/(mol K)
Rotational constants (GHz): 1.131, 0.463, 0.410

### CC(=O)Nc1cccc(/C=C\CCl)c1, C11H12ClNO

Harmonic vibrations (cm^-1): 27, 39, 42, 52, 81, 119, 132, 187, 245, 264, 301, 340, 377, 425, 468, 490, 535, 545, 586, 618, 660, 669, 700, 723, 790, 795, 826, 908, 910, 928, 943, 993, 999, 1003, 1013, 1029, 1058, 1062, 1110, 1185, 1189, 1203, 1260, 1268, 1277, 1291, 1344, 1354, 1404, 1438, 1444, 1479, 1497, 1498, 1527, 1577, 1634, 1658, 1690, 1764, 3053, 3102, 3127, 3153, 3165, 3170, 3171, 3181, 3184, 3200, 3258, 3629
Zero-point energy: 5.664 eV
Entropy at 298.15 K (vibrations below 60 cm^-1 counted as 60): 500.1 J/(mol K)
Rotational constants (GHz): 0.801, 0.368, 0.259

### COC(=O)c1ccc(SCC(F)F)c(C(N)=O)c1S(N)(=O)=O, C11H12F2N2O5S2

Harmonic vibrations (cm^-1): 13, 20, 27, 36, 44, 74, 86, 107, 124, 132, 141, 165, 168, 178, 191, 220, 242, 246, 256, 272, 295, 332, 356, 378, 385, 412, 422, 428, 468, 476, 493, 501, 523, 564, 580, 582, 593, 633, 668, 712, 752, 768, 780, 793, 802, 824, 855, 866, 895, 905, 991, 1018, 1052, 1102, 1118, 1124, 1128, 1152, 1154, 1182, 1185, 1203, 1218, 1233, 1235, 1280, 1289, 1342, 1368, 1396, 1426, 1430, 1448, 1464, 1471, 1487, 1497, 1506, 1590, 1595, 1620, 1637, 1742, 1770, 3072, 3075, 3101, 3144, 3159, 3191, 3195, 3209, 3478, 3590, 3598, 3722
Zero-point energy: 6.557 eV
Entropy at 298.15 K (vibrations below 60 cm^-1 counted as 60): 656.0 J/(mol K)
Rotational constants (GHz): 0.366, 0.170, 0.140